Electron affinities of radicals (computed, isolated molecules, 298.15 K, from a machine-learned potential, ±0.02 eV):

{"radical": "[O]CC(O)CC1CCC1", "anion": "[O-]CC(O)CC1CCC1", "electron_affinity_ev": 2.468}
{"radical": "[O]C(CO)CC1CCC1", "anion": "[O-]C(CO)CC1CCC1", "electron_affinity_ev": 2.548}